Computed enthalpies of homolysis of C=CS (isolated molecules, 298.15 K, ±0.4 kcal/mol)

bond: radicals formed; enthalpy of homolysis (kcal/mol)
C-H: [CH]=CS + [H]; 111.3
C-H: C=[C]S + [H]; 104.7
C-S: [CH]=C + [SH]; 86.2
S-H: C=C[S] + [H]; 81.2